Distorted molecules, calculated positions (Å) and forces (eV/Å, ±0.009). Atoms in the order of the SMILES, hydrogens last

C=C(N)CO/C=C\OC(F)(F)F

Energy above the relaxed shape: 6.521 eV

C1: at (-0.208, 2.851, -1.017); force (-7.363, 1.534, -0.810)
C2: at (0.095, 2.006, -0.107); force (2.804, -0.769, 5.709)
N3: at (1.487, 1.801, 0.273); force (-0.273, -2.728, -1.520)
C4: at (-0.784, 1.642, 1.113); force (-3.922, -3.285, -3.009)
O5: at (-0.875, 0.024, 1.243); force (1.700, 1.697, 0.432)
C6: at (-1.061, -0.761, 0.043); force (-6.018, 19.590, 7.041)
C7: at (-0.605, -1.787, -0.038); force (-1.663, -14.204, -12.315)
O8: at (0.290, -2.285, 0.571); force (8.905, -3.567, 7.182)
C9: at (1.043, -3.209, 0.062); force (2.818, -2.987, -2.122)
F10: at (0.321, -4.263, -0.179); force (-1.582, -1.373, -1.006)
F11: at (1.779, -2.969, -1.077); force (-1.839, 1.483, -0.335)
F12: at (2.023, -3.657, 0.795); force (0.341, 0.754, 2.859)
H13: at (0.351, 3.190, -1.808); force (1.291, 0.784, -1.430)
H14: at (-1.449, 3.118, -0.968); force (3.685, -0.471, -0.652)
H15: at (1.490, 0.807, 0.632); force (0.410, 1.365, -0.223)
H16: at (2.056, 1.745, -0.611); force (-0.550, 0.246, 1.223)
H17: at (-1.931, 1.808, 0.803); force (2.513, 0.318, 0.848)
H18: at (-0.602, 1.960, 2.147); force (0.516, -0.045, -0.744)
H19: at (-1.679, -0.175, -0.434); force (-3.426, 1.493, -3.651)
H20: at (-1.083, -2.262, -1.070); force (1.654, 0.167, 2.521)

Bond to hydrogen, length, relaxed length, force on H away from its neighbour:
C1–H13 1.026 1.081 2.064
C1–H14 1.270 1.078 -3.724
N3–H15 1.057 1.008 -1.358
N3–H16 1.053 1.007 -1.337
C4–H17 1.200 1.091 -2.578
C4–H18 1.097 1.088 -0.629
C6–H19 0.976 1.083 4.849
C7–H20 1.233 1.078 -2.817

NNC(=O)Nc1ccccc1

Energy above the relaxed shape: 7.016 eV

N1: at (-2.654, -1.085, 1.791); force (1.960, 7.848, 7.057)
N2: at (-1.414, -1.459, 2.410); force (0.390, -6.458, -1.741)
C3: at (-0.348, -1.504, 1.367); force (-1.698, 3.606, 1.008)
O4: at (0.688, -2.026, 1.405); force (3.316, -4.116, 1.343)
N5: at (-0.552, -0.466, 0.600); force (-4.239, 6.255, -3.761)
C6: at (0.241, 0.354, -0.345); force (6.085, -7.566, 4.430)
C7: at (-0.132, 1.441, -0.992); force (-7.711, -0.222, 3.178)
C8: at (0.464, 2.035, -1.900); force (12.503, -1.304, -2.692)
C9: at (2.046, 1.545, -1.994); force (-2.102, 3.063, -6.297)
C10: at (2.490, 0.359, -1.538); force (1.553, 0.040, 3.454)
C11: at (1.669, -0.130, -0.457); force (-1.627, -2.337, -0.988)
H12: at (-3.023, -0.782, 2.854); force (0.159, 0.351, -3.791)
H13: at (-3.403, -1.570, 1.604); force (-3.785, -5.436, -1.935)
H14: at (-1.597, -2.515, 2.586); force (1.129, 1.904, 0.452)
H15: at (-1.566, -0.055, 0.725); force (2.535, -1.114, -0.284)
H16: at (-1.133, 1.822, -0.960); force (-1.112, -0.468, 0.875)
H17: at (0.220, 2.685, -2.591); force (-1.544, 3.393, -2.704)
H18: at (2.651, 1.945, -3.017); force (-1.635, -0.522, 3.012)
H19: at (3.640, 0.034, -1.607); force (-2.926, 0.546, -0.183)
H20: at (2.021, -1.169, -0.026); force (-1.250, 2.536, -0.434)

Bond to hydrogen, length, relaxed length, force on H away from its neighbour:
N1–H12 1.165 1.010 -3.417
N1–H13 0.912 1.012 6.398
N2–H14 1.086 1.009 -1.968
N5–H15 1.101 1.007 -2.782
C7–H16 1.072 1.083 0.899
C8–H17 0.980 1.081 4.544
C9–H18 1.254 1.080 -3.412
C10–H19 1.197 1.080 -2.949
C11–H20 1.179 1.076 -2.768

CS/C=C/[C@H]1C[C@@H]1Br

Energy above the relaxed shape: 2.437 eV

C1: at (-3.337, -1.087, 1.144); force (-2.561, -3.606, -4.087)
S2: at (-2.727, -0.580, -0.464); force (2.118, 0.162, 0.166)
C3: at (-0.913, -0.631, -0.049); force (-0.860, 3.411, -2.060)
C4: at (-0.056, 0.381, -0.493); force (3.007, -10.238, 6.401)
C5: at (1.508, 0.075, -0.203); force (-6.068, 2.409, -2.733)
C6: at (2.386, 0.573, -1.276); force (2.900, -0.991, -1.375)
C7: at (2.207, 1.266, 0.032); force (0.790, 6.871, -0.458)
Br8: at (3.636, 1.414, 1.306); force (-0.086, -0.257, -0.164)
H9: at (-2.927, -2.075, 1.342); force (-0.222, -0.005, 0.236)
H10: at (-4.459, -1.167, 0.960); force (1.417, 0.051, 0.669)
H11: at (-3.100, -0.440, 1.839); force (0.981, 3.281, 3.533)
H12: at (-0.625, -1.467, 0.528); force (0.433, -0.683, 0.489)
H13: at (-0.357, 1.067, -1.055); force (-2.145, 5.970, -4.505)
H14: at (1.685, -0.708, 0.386); force (0.719, -3.221, 1.814)
H15: at (2.039, 0.986, -2.234); force (-0.354, -0.056, 0.859)
H16: at (3.366, 0.036, -1.466); force (-1.241, 0.631, 0.597)
H17: at (1.695, 2.429, -0.079); force (1.172, -3.734, 0.618)

Bond to hydrogen, length, relaxed length, force on H away from its neighbour:
C1–H9 1.088 1.088 -0.036
C1–H10 1.140 1.087 -1.506
C1–H11 0.979 1.087 4.916
C3–H12 1.056 1.086 0.926
C4–H13 0.937 1.086 7.766
C5–H14 0.996 1.081 3.734
C6–H15 1.099 1.081 -0.658
C6–H16 1.134 1.078 -1.472
C7–H17 1.276 1.078 -3.929

C=CCC/C(C=O)=N/C

Energy above the relaxed shape: 9.444 eV

C1: at (-0.970, 2.272, 0.872); force (-4.776, -6.425, 2.061)
C2: at (-1.055, 0.934, 1.517); force (8.389, 15.470, -4.178)
C3: at (0.046, 0.322, 1.867); force (10.682, -4.283, 5.866)
C4: at (0.527, -1.056, 1.191); force (-8.514, 3.700, -2.697)
C5: at (0.242, -0.832, -0.417); force (20.960, 7.388, 16.348)
C6: at (1.741, -0.237, -0.885); force (-9.473, -1.083, -6.968)
O7: at (2.231, 0.267, -0.023); force (7.023, 4.180, 6.760)
N8: at (-0.459, -1.303, -1.060); force (-16.351, -9.778, -16.752)
C9: at (-0.311, -1.076, -2.597); force (-4.755, -5.354, 2.288)
H10: at (-0.121, 2.794, 0.726); force (2.619, 1.596, -0.209)
H11: at (-1.952, 2.546, 0.445); force (0.874, 0.518, 0.283)
H12: at (-1.797, 0.526, 1.380); force (-13.710, -7.308, -1.816)
H13: at (1.066, 0.876, 1.808); force (-2.125, 0.080, -0.083)
H14: at (-0.017, 0.234, 3.056); force (0.273, -0.656, -1.868)
H15: at (-0.275, -1.737, 1.325); force (-1.056, -0.902, 0.632)
H16: at (1.318, -1.594, 1.398); force (4.666, -1.453, 1.106)
H17: at (1.464, 0.292, -1.891); force (2.120, -0.642, 0.169)
H18: at (0.542, -1.049, -3.088); force (4.565, 0.187, -1.208)
H19: at (-0.882, -1.929, -3.141); force (0.629, 1.446, 1.239)
H20: at (-0.831, -0.232, -2.695); force (-2.040, 3.318, -0.971)

Bond to hydrogen, length, relaxed length, force on H away from its neighbour:
C1–H10 1.007 1.082 3.065
C1–H11 1.105 1.081 -0.757
C2–H12 0.858 1.086 15.625
C3–H13 1.162 1.089 -1.823
C3–H14 1.194 1.092 -1.826
C4–H15 1.061 1.088 1.458
C4–H16 0.979 1.091 4.803
C6–H17 1.170 1.099 -0.938
C9–H18 0.985 1.091 4.562
C9–H19 1.162 1.086 -1.951
C9–H20 0.996 1.091 3.972

C#CC[C@H](C=C)OC(=O)Cc1ccc(C#N)cc1

Energy above the relaxed shape: 6.176 eV

C1: at (-0.960, -2.327, 0.147); force (1.591, -0.428, -1.000)
C2: at (-1.480, -1.498, -0.621); force (1.087, -1.404, 2.531)
C3: at (-2.229, -0.409, -1.269); force (-4.783, -5.653, 0.952)
C4: at (-1.430, 0.416, -2.069); force (-0.747, 1.465, -4.468)
C5: at (-0.835, -0.342, -3.192); force (5.327, -0.147, -2.348)
C6: at (0.611, -0.425, -3.546); force (-10.685, 1.696, 4.018)
O7: at (-0.426, 0.970, -1.370); force (3.222, 0.693, 1.286)
C8: at (-0.647, 1.922, -0.505); force (-7.368, 3.426, -1.245)
O9: at (-1.833, 2.457, -0.397); force (4.332, -2.264, -0.032)
C10: at (0.470, 2.414, 0.195); force (2.611, -2.435, 4.157)
C11: at (0.838, 1.018, 1.146); force (-2.590, 4.969, -0.738)
C12: at (0.000, 0.884, 2.281); force (1.176, 0.095, 0.868)
C13: at (0.467, -0.040, 3.197); force (-2.265, -3.750, 3.163)
C14: at (1.464, -1.063, 2.957); force (-1.484, 9.967, -8.577)
C15: at (1.678, -2.114, 3.609); force (1.979, -13.408, 8.913)
N16: at (1.810, -3.172, 4.263); force (-0.620, 5.930, -3.693)
C17: at (2.135, -0.841, 1.659); force (-2.004, 1.623, 2.847)
C18: at (1.927, 0.275, 0.861); force (0.932, -1.201, -0.470)
H19: at (-0.162, -3.115, 0.549); force (-2.538, 2.211, -0.976)
H20: at (-3.063, -1.139, -1.964); force (2.111, 2.652, 1.633)
H21: at (-2.820, 0.156, -0.552); force (-0.034, -0.131, 0.066)
H22: at (-2.115, 1.180, -2.526); force (0.717, -0.186, 0.435)
H23: at (-1.561, -0.742, -3.896); force (0.190, -0.125, 0.114)
H24: at (0.752, -0.922, -4.345); force (1.758, -3.316, -5.416)
H25: at (1.224, -0.042, -2.891); force (3.531, 1.803, 2.849)
H26: at (0.307, 3.210, 0.947); force (-0.248, -0.419, -0.991)
H27: at (1.379, 2.522, -0.350); force (0.351, 0.376, -0.735)
H28: at (-0.832, 1.562, 2.652); force (1.134, -0.822, -1.258)
H29: at (-0.201, -0.382, 4.141); force (1.515, 1.547, -1.993)
H30: at (2.943, -1.383, 1.445); force (2.902, -2.569, -0.781)
H31: at (2.638, 0.479, 0.015); force (-1.099, -0.195, 0.895)

Bond to hydrogen, length, relaxed length, force on H away from its neighbour:
C1–H19 1.191 1.062 -3.492
C3–H20 1.308 1.092 -3.693
C3–H21 1.087 1.089 -0.006
C4–H22 1.123 1.093 -0.741
C5–H23 1.088 1.084 -0.155
C6–H24 0.951 1.080 6.541
C6–H25 0.975 1.079 4.840
C10–H26 1.107 1.087 -0.938
C10–H27 1.065 1.089 0.714
C12–H28 1.136 1.083 -1.733
C13–H29 1.206 1.081 -2.838
C17–H30 0.996 1.080 3.919
C18–H31 1.124 1.082 -1.405

C#C[C@H]1[C@@H]2CCC[C@H]12

Energy above the relaxed shape: 4.247 eV

C1: at (-2.816, 0.300, -2.318); force (-4.046, 1.389, -2.857)
C2: at (-1.843, 0.056, -1.745); force (6.857, -2.975, 4.371)
C3: at (-0.648, -0.340, -0.870); force (-7.222, 8.232, -0.507)
C4: at (0.157, 0.794, -0.490); force (4.251, 2.337, -0.132)
C5: at (1.640, 0.358, -0.099); force (-1.455, 2.217, 3.463)
C6: at (1.361, -0.859, 0.907); force (3.842, 11.132, 6.264)
C7: at (0.128, -0.482, 1.708); force (-0.659, 1.734, -4.777)
C8: at (-0.784, 0.441, 0.556); force (8.590, -8.789, -1.131)
H9: at (-3.522, 0.649, -2.995); force (-0.910, 0.185, -0.452)
H10: at (-0.273, -1.209, -0.870); force (2.327, -6.376, -0.206)
H11: at (0.093, 1.818, -0.928); force (-0.184, -1.247, -0.100)
H12: at (2.304, -0.016, -0.816); force (0.666, 0.030, -1.646)
H13: at (2.174, 1.362, 0.464); force (-1.387, -2.992, -1.393)
H14: at (1.290, -1.654, 0.449); force (-0.325, -8.030, -4.246)
H15: at (2.302, -0.742, 1.700); force (-2.150, -1.231, -2.138)
H16: at (-0.231, -1.402, 2.012); force (-1.779, -1.291, 1.141)
H17: at (0.363, 0.215, 2.427); force (0.385, 1.102, 1.982)
H18: at (-1.477, 0.964, 0.878); force (-6.801, 4.571, 2.363)

Bond to hydrogen, length, relaxed length, force on H away from its neighbour:
C1–H9 1.039 1.060 0.975
C3–H10 0.946 1.082 6.776
C4–H11 1.116 1.080 -1.095
C5–H12 1.046 1.090 1.540
C5–H13 1.269 1.090 -3.569
C6–H14 0.920 1.090 9.076
C6–H15 1.236 1.089 -3.125
C7–H16 1.033 1.090 2.103
C7–H17 1.029 1.092 2.220
C8–H18 0.926 1.079 8.493

Nc1ccc(C(=O)C(=O)c2cccs2)cc1

Energy above the relaxed shape: 0.639 eV

N1: at (0.686, 3.169, 3.674); force (-4.503, -1.412, -1.586)
C2: at (0.696, 2.120, 2.746); force (-0.404, -0.058, 0.462)
C3: at (1.899, 1.725, 2.113); force (-1.666, 0.960, 0.673)
C4: at (1.814, 0.785, 1.145); force (2.906, -1.332, -0.794)
C5: at (0.679, 0.083, 0.837); force (-1.473, -0.501, -0.977)
C6: at (0.708, -0.930, -0.229); force (1.058, -0.146, 0.283)
O7: at (1.736, -1.257, -0.822); force (-0.896, 0.228, 0.280)
C8: at (-0.573, -1.687, -0.547); force (-0.591, -1.494, 0.587)
O9: at (-1.224, -2.278, 0.334); force (0.986, 1.180, -1.176)
C10: at (-0.887, -1.836, -1.965); force (-1.356, -0.414, 0.419)
C11: at (-0.300, -1.316, -3.070); force (2.149, 1.234, -0.435)
C12: at (-0.950, -1.599, -4.284); force (-1.484, -1.321, 2.213)
C13: at (-2.077, -2.365, -4.085); force (0.616, 0.528, 1.724)
S14: at (-2.348, -2.692, -2.388); force (0.474, 0.196, -0.884)
C15: at (-0.524, 0.426, 1.441); force (1.208, 2.029, 1.947)
C16: at (-0.507, 1.444, 2.428); force (-0.504, 0.024, -0.248)
H17: at (1.499, 3.353, 4.098); force (3.496, 0.793, 1.840)
H18: at (-0.124, 3.146, 4.314); force (0.986, 0.117, -0.678)
H19: at (2.809, 2.216, 2.352); force (0.614, 0.261, 0.118)
H20: at (2.763, 0.441, 0.667); force (-0.962, 0.405, 0.230)
H21: at (0.660, -0.748, -3.014); force (-1.038, -0.557, -0.025)
H22: at (-0.666, -1.300, -5.214); force (0.930, 0.848, -2.266)
H23: at (-2.779, -2.682, -4.803); force (-0.608, -0.395, -0.640)
H24: at (-1.439, -0.036, 1.266); force (-1.175, -0.879, -0.508)
H25: at (-1.473, 1.734, 2.931); force (1.235, -0.296, -0.557)

Bond to hydrogen, length, relaxed length, force on H away from its neighbour:
N1–H17 0.935 1.004 4.029
N1–H18 1.033 1.006 -1.196
C3–H19 1.061 1.081 0.674
C4–H20 1.117 1.080 -1.041
C11–H21 1.117 1.078 -1.177
C12–H22 1.017 1.078 2.580
C13–H23 1.053 1.078 0.961
C15–H24 1.040 1.079 1.510
C16–H25 1.127 1.081 -1.383

C#CC/C=C/CC(=O)OC

Energy above the relaxed shape: 3.271 eV

C1: at (-0.889, 3.280, -2.294); force (-3.979, -3.120, 5.808)
C2: at (-1.466, 2.880, -1.262); force (0.637, -1.189, -2.339)
C3: at (-2.287, 1.997, -0.329); force (-0.893, 3.855, -1.735)
C4: at (-1.841, 0.670, 0.043); force (8.912, 2.059, -5.448)
C5: at (-0.543, 0.151, -0.384); force (-7.585, 11.106, -2.259)
C6: at (-0.236, -1.039, 0.002); force (1.854, -10.849, 2.673)
C7: at (1.186, -1.142, 0.443); force (4.065, -1.519, 1.925)
O8: at (2.110, -0.325, 0.335); force (-2.865, -1.546, 0.016)
O9: at (1.500, -2.448, 1.030); force (-0.397, 3.005, -0.703)
C10: at (2.876, -2.491, 1.564); force (-1.202, -0.787, -2.582)
H11: at (-0.310, 3.815, -2.856); force (2.859, 2.645, -3.120)
H12: at (-3.321, 2.013, -0.758); force (0.673, -0.407, 0.012)
H13: at (-2.449, 2.712, 0.484); force (0.112, -0.598, 0.792)
H14: at (-2.491, 0.258, 0.604); force (-3.829, -3.751, 4.122)
H15: at (0.029, 0.771, -1.154); force (-0.712, -0.961, 1.476)
H16: at (-1.016, -1.594, 0.683); force (1.796, 1.313, -0.626)
H17: at (-0.236, -1.806, -0.815); force (0.114, 0.425, -0.044)
H18: at (3.558, -2.365, 0.725); force (0.067, 0.100, -0.009)
H19: at (3.071, -1.697, 2.241); force (-0.069, 0.142, 1.023)
H20: at (2.904, -3.536, 1.826); force (0.441, 0.078, 1.019)

Bond to hydrogen, length, relaxed length, force on H away from its neighbour:
C1–H11 0.968 1.060 4.983
C3–H12 1.120 1.093 -0.632
C3–H13 1.095 1.093 0.181
C4–H14 0.952 1.085 6.664
C5–H15 1.142 1.083 -1.873
C6–H16 1.175 1.088 -2.176
C6–H17 1.121 1.094 -0.259
C10–H18 1.089 1.085 0.060
C10–H19 1.062 1.087 0.746
C10–H20 1.078 1.085 0.184